Reaction energies, computed (isolated molecules, 298.15 K, ±0.7 kcal/mol)

| reaction | type | ΔH (kcal/mol) | Gibbs energy of reaction (kcal/mol) |
| --- | --- | --- | --- |
| O=C(CC(=O)OO)NCCO -> O=CCNC(=O)CC(=O)OO + hydrogen, [H][H] | loss of hydrogen from the alcohol | 18.8 | 9.4 |
| O=C(CC(=O)OO)NCCO + chlorine, ClCl -> O=C(CC(=O)OO)NC(Cl)CO + hydrogen chloride, Cl | chlorination of a saturated carbon | -30.0 | -29.7 |
| O=C(CC(=O)OO)NCCO + hydrogen, [H][H] -> O=C(O)CC(=O)NCCO + water, O | reduction of the hydroperoxide with hydrogen | -79.5 | -82.2 |
| O=C(CC(=O)OO)NCCO + dimethyl sulfide, CSC -> O=C(O)CC(=O)NCCO + dimethyl sulfoxide, CS(C)=O | oxidation of dimethyl sulfide by the hydroperoxide | -49.0 | -49.1 |
| O=C(CC(=O)OO)NCCO + methane, C -> ethanol, CCO + CNC(=O)CC(=O)OO | exchange of groups with methane | 5.9 | 2.3 |
| O=C(CC(=O)OO)NCCO -> C=CNC(=O)CC(=O)OO + water, O | loss of water | 7.1 | -4.6 |
| O=C(CC(=O)OO)NCCO + chlorine, ClCl -> O=C(CC(=O)OO)NCC(O)Cl + hydrogen chloride, Cl | chlorination of a saturated carbon | -33.1 | -32.8 |
| O=C(CC(=O)OO)NCCO + methane, C -> CCC(=O)NCCO + performic acid, O=COO | exchange of groups with methane | 9.1 | 6.5 |